A relaxed molecule: calculated positions (Å); atoms in the order of the SMILES, hydrogens last

atom x y z
O1 5.298 1.301 -3.780
C2 4.285 0.884 -3.259
C3 3.787 1.327 -1.960
C4 2.653 0.807 -1.449
C5 2.085 1.178 -0.179
C6 0.944 0.636 0.299
C7 0.391 0.978 1.589
C8 -0.770 0.528 2.107
C9 -1.768 -0.324 1.448
C10 -2.404 -1.324 2.190
C11 -3.347 -2.157 1.603
C12 -3.686 -1.991 0.265
C13 -3.085 -0.980 -0.477
C14 -2.136 -0.152 0.110
H15 3.668 0.117 -3.761
H16 4.361 2.078 -1.435
H17 2.123 0.054 -2.026
H18 2.608 1.927 0.405
H19 0.435 -0.114 -0.294
H20 1.002 1.623 2.210
H21 -0.993 0.798 3.135
H22 -2.144 -1.453 3.233
H23 -3.818 -2.931 2.191
H24 -4.425 -2.634 -0.192
H25 -3.363 -0.829 -1.510
H26 -1.700 0.655 -0.463

Bonds of each atom but hydrogen, with their lengths:
O1: C2 1.213
C2: O1 1.213, C3 1.460, H15 1.105
C3: C2 1.460, C4 1.348, H16 1.081
C4: C3 1.348, C5 1.440, H17 1.087
C5: C4 1.440, C6 1.351, H18 1.084
C6: C5 1.351, C7 1.445, H19 1.083
C7: C6 1.445, C8 1.349, H20 1.084
C8: C7 1.349, C9 1.468, H21 1.086
C9: C8 1.468, C10 1.398, C14 1.398
C10: C9 1.398, C11 1.388, H22 1.083
C11: C10 1.388, C12 1.390, H23 1.080
C12: C11 1.390, C13 1.391, H24 1.081
C13: C12 1.391, C14 1.390, H25 1.080
C14: C9 1.398, C13 1.390, H26 1.082

Double bonds: O1=C2, C3=C4, C5=C6, C7=C8
Aromatic bonds: C9:C10, C9:C14, C10:C11, C11:C12, C12:C13, C13:C14

C3=C4 E: C2 and C5 on opposite sides
C5=C6 E: C4 and C7 on opposite sides
C7=C8 Z: C6 and C9 on the same side

SMILES: O=C/C=C/C=C/C=C\c1ccccc1